# Deprotonation enthalpies, computed (isolated molecules, 298.15 K, ±2 kJ/mol)

## C#Cc1nc2ccc(CC)cc2[nH]1

ion formed,atom,deprotonation enthalpy (kJ/mol)
C#Cc1nc2ccc(CC)cc2[n-]1,N,1406.2
[C-]#Cc1nc2ccc(CC)cc2[nH]1,C,1508.6

## C#Cc1nc2ccc(CN)cc2[nH]1

ion formed,atom,deprotonation enthalpy (kJ/mol)
C#Cc1nc2ccc(CN)cc2[n-]1,N,1397.0
[C-]#Cc1nc2ccc(CN)cc2[nH]1,C,1502.7
C#Cc1nc2ccc(C[NH-])cc2[nH]1,N,1610.6